Tautomeric equilibria (computed, isolated molecules, 298.15 K, ±0.4 to 1 kcal/mol)

tautomer A                                    tautomer B                                    ΔH (A to B) (kcal/mol)  ΔG (A to B) (kcal/mol)
C#CN1CCC(=C(C)O)CC1                           C#CN1CCC(C(C)=O)CC1                           -11.2                   -11.3
C#CN1CCC(C(=C)O)CC1                           C#CN1CCC(C(C)=O)CC1                           -10.9                   -11.6
OC1=C(Cc2ccccc2)CC(O)O1                       O=C1OC(O)CC1Cc1ccccc1                         -24.3                   -23.8
CSC1COC(=C(C)O)C1                             CSC1COC(C(C)=O)C1                             -8.4                    -7.6
C=C(O)C1CC(SC)CO1                             CSC1COC(C(C)=O)C1                             -12.5                   -12.1
NC(O)=C1CCN(O)CC1                             NC(=O)C1CCN(O)CC1                             -23.8                   -24.4
N=C(O)C1CCN(O)CC1                             NC(=O)C1CCN(O)CC1                             -11.0                   -12.0
C=CCOC(O)=CP(=O)(O)O                          C=CCOC(=O)CP(=O)(O)O                          -15.1                   -15.2
C=C(O)C1(N(CNN)c2ncc[nH]2)CCCNCCC1S(N)(=O)=O  CC(=O)C1(N(CNN)c2ncc[nH]2)CCCNCCC1S(N)(=O)=O  -15.9                   -15.4
O=CC1CCC(O)=C(F)C1                            O=CC1CCC(=O)C(F)C1                            -6.6                    -6.2
O=CC1CC=C(O)C(F)C1                            O=CC1CCC(=O)C(F)C1                            -7.0                    -6.8
OC=C1CCC(O)=C(F)C1                            O=CC1CCC(=O)C(F)C1                            -14.4                   -14.0
O=C1CCC(=CO)CC1F                              O=CC1CCC(=O)C(F)C1                            -7.5                    -6.9
COC(O)=COCS(C)(=O)=O                          COC(=O)COCS(C)(=O)=O                          -27.6                   -26.5
CN=C(O)OCC(C)C                                CNC(=O)OCC(C)C                                -19.2                   -19.7
CN(C)CN=C(O)NCc1ccccc1                        CN(C)CNC(=O)NCc1ccccc1                        -11.8                   -12.6
CN(C)CNC(O)=NCc1ccccc1                        CN(C)CNC(=O)NCc1ccccc1                        -16.2                   -16.9
Cc1ccc(C(=CO)CB(O)O)cc1                       Cc1ccc(C(C=O)CB(O)O)cc1                       -5.8                    -6.2
O=C(O)C1=NC(=S)CS1                            O=C(O)c1nc(S)cs1                              -11.8                   -12.4